# Acidities of CC(=O)NC1(NC(=O)NC2CCCSCS2)CCc2nc[nH]c21, computed (gas phase, 298.15 K, ±3 kJ/mol)

ion formed	atom	deprotonation enthalpy (kJ/mol)
CC(=O)NC1([N-]C(=O)NC2CCCSCS2)CCc2nc[nH]c21	N	1414.5
CC(=O)NC1(NC(=O)[N-]C2CCCSCS2)CCc2nc[nH]c21	N	1416.2
CC(=O)[N-]C1(NC(=O)NC2CCCSCS2)CCc2nc[nH]c21	N	1427.4
CC(=O)NC1(NC(=O)NC2CCCSCS2)CCc2nc[n-]c21	N	1443.9
[CH2-]C(=O)NC1(NC(=O)NC2CCCSCS2)CCc2nc[nH]c21	C	1500.0